Reaction thermochemistry, computed (isolated molecules, 298.15 K, from a machine-learned potential, ±0.6 kcal/mol)

reaction: type | heat of reaction (kcal/mol)
CC(C)C1CCSCC1 + chlorine, ClCl -> CC(C)C1CCSC(Cl)C1 + hydrogen chloride, Cl: chlorination of a saturated carbon | -30.2
CC(C)C1CCSCC1 + methane, C -> ethane, CC + CCC1CCSCC1: exchange of groups with methane | 3.0